A distorted molecule: calculated forces (eV/Å, ±0.009) and positions (Å); atoms in the order of the SMILES, hydrogens last

**CC#CCN(C=O)CS(C)(=O)=O**

Energy above the relaxed shape: 5.288 eV

atom  Fx (eV/Å)  Fy (eV/Å)  Fz (eV/Å)  x (Å)   y (Å)   z (Å)
C1    -0.219     -2.907     3.597      2.752   -0.802  -3.348
C2    3.915      -3.069     -9.699     2.234   -0.376  -1.981
C3    0.169      -0.077     -0.342     1.814   -0.056  -0.978
C4    -2.468     5.852      14.405     1.327   0.311   0.131
N5    5.238      -2.671     4.572      0.107   -0.315  0.658
C6    -1.920     1.207      -0.296     0.163   -1.285  1.745
O7    2.798      1.349      -1.597     -0.850  -1.842  2.223
C8    -5.084     -5.810     0.299      -0.983  -0.136  -0.033
S9    -7.682     5.939      -1.917     -1.941  1.145   0.420
C10   5.027      3.199      -0.306     -2.711  0.774   2.045
O11   -0.289     -1.289     -0.089     -1.097  2.334   0.563
O12   5.380      -1.348     3.890      -3.234  1.323   -0.611
H13   1.073      1.524      0.089      2.177   -1.756  -3.625
H14   -0.656     2.024      -2.150     2.629   -0.032  -3.995
H15   -0.736     -0.219     -0.090     3.843   -0.987  -3.261
H16   0.742      -2.788     -1.666     1.098   1.515   0.405
H17   -1.086     0.115      -3.108     2.044   0.176   1.192
H18   -0.782     -0.428     -0.238     1.204   -1.298  2.157
H19   0.431      0.508      -4.275     -0.767  0.021   -0.992
H20   0.601      2.573      -0.688     -1.592  -1.183  0.104
H21   -0.411     -0.121     0.086      -3.238  1.691   2.259
H22   -1.534     -0.110     -0.403     -1.785  0.655   2.693
H23   -2.509     -3.456     -0.072     -3.189  -0.062  1.808

Bond to hydrogen, length, relaxed length, force on H away from its neighbour:
C1–H13 1.148 1.088 -1.826
C1–H14 1.013 1.087 2.991
C1–H15 1.110 1.088 -0.694
C4–H16 1.256 1.090 -3.172
C4–H17 1.288 1.089 -3.178
C6–H18 1.120 1.098 -0.810
C8–H19 0.995 1.090 4.292
C8–H20 1.219 1.088 -2.588
C10–H21 1.079 1.088 0.115
C10–H22 1.136 1.084 -1.468
C10–H23 0.992 1.085 4.140